**Conformers of C=CNC(=O)[C@@H]1CCCC[C@@H](C(=O)N[C@@H]2CCCOC2)N1 (calculated, gas phase, atoms numbered as in the SMILES, hydrogens last, ±0.1 kcal/mol)**

conformer,shape,ΔE (kcal/mol)
1,C1-C2-N3-C4 179°; C2-N3-C4-O5 1°; N3-C4-C6-C7 -38°; C10-C11-C12-O13 -68°; C11-C12-N14-C15 -178°; N14 on C15 axial,0.00
2,C1-C2-N3-C4 177°; C2-N3-C4-O5 0°; N3-C4-C6-C7 157°; C10-C11-C12-O13 -69°; C11-C12-N14-C15 -170°; N14 on C15 axial,1.67
3,C1-C2-N3-C4 -1°; C2-N3-C4-O5 1°; N3-C4-C6-C7 -36°; C10-C11-C12-O13 -66°; C11-C12-N14-C15 178°; N14 on C15 equatorial; hydrogen bond N14-H···N21 2.12 Å,3.26
4,C1-C2-N3-C4 -1°; C2-N3-C4-O5 0°; N3-C4-C6-C7 -46°; C10-C11-C12-O13 -83°; C11-C12-N14-C15 -179°; N14 on C15 equatorial,3.68
5,C1-C2-N3-C4 179°; C2-N3-C4-O5 1°; N3-C4-C6-C7 -53°; C10-C11-C12-O13 94°; C11-C12-N14-C15 173°; N14 on C15 equatorial; hydrogen bond N21-H···O5 2.14 Å,4.30